Computed reaction enthalpies from bond strengths (isolated molecules, 298.15 K, bond dissociation enthalpies in kJ/mol, from a machine-learned potential, ±2 kJ/mol)

CCC(O)COC(C)=O + O (water) -> CCC(O)(O)COC(C)=O + [H][H] (hydrogen); broken C-H in CCC(O)COC(C)=O 382, O-H in O (water) 496; formed C-O in CCC(O)(O)COC(C)=O 405, H-H in [H][H] (hydrogen) 435; ΔH 878 - 840 = 38 kJ/mol